# Conformers of OCCc1cc(O)on1 (calculated, isolated molecules, atoms numbered as in the SMILES, hydrogens last, from a machine-learned potential, ±0.4 kJ/mol)

conformer: shape | energy above the lowest (kJ/mol)
1: H10-O1-C2-C3 52°; O1-C2-C3-C4 -68°; C2-C3-C4-C5 -125°; C5-C6-O7-H16 180°; hydrogen bond O1-H···N9 2.08 Å | 0.00
2: H10-O1-C2-C3 175°; O1-C2-C3-C4 -68°; C2-C3-C4-C5 61°; C5-C6-O7-H16 179° | 4.84
3: H10-O1-C2-C3 67°; O1-C2-C3-C4 177°; C2-C3-C4-C5 -68°; C5-C6-O7-H16 -179° | 7.38
4: H10-O1-C2-C3 -177°; O1-C2-C3-C4 68°; C2-C3-C4-C5 -61°; C5-C6-O7-H16 -1° | 10.19
5: H10-O1-C2-C3 67°; O1-C2-C3-C4 176°; C2-C3-C4-C5 -69°; C5-C6-O7-H16 1° | 13.87